**Electron affinities of radicals, computed (gas phase, 298.15 K, from a machine-learned potential, ±1.9 kJ/mol)**

{"radical": "[CH2]C(=O)CC1COO1", "anion": "[CH2-]C(=O)CC1COO1", "electron_affinity_kj_per_mol": 225.0}
{"radical": "CC(=O)[CH]C1COO1", "anion": "CC(=O)[CH-]C1COO1", "electron_affinity_kj_per_mol": 235.3}